A relaxed molecule, calculated positions (Å). Atoms in no particular order

atom x y z
C1 0.445 0.032 0.039
H2 1.210 2.274 -1.506
H3 0.737 0.751 0.796
C4 -2.276 0.930 -0.048
C5 0.906 1.314 -1.960
H6 -1.849 0.563 0.881
C7 2.542 -2.838 3.512
H8 -0.548 -0.239 -1.838
C9 1.342 -1.799 1.370
C10 -0.191 0.585 -1.200
H11 1.893 -3.559 4.006
C12 0.697 -1.272 0.215
N13 -1.243 1.539 -0.873
C14 1.885 -2.273 2.340
H15 -2.600 2.803 -1.827
H16 2.793 -2.058 4.228
H17 0.397 -1.980 -0.548
H18 3.461 -3.349 3.229
H19 -3.028 1.680 0.187
H20 -1.087 2.567 -2.700
C21 -1.840 2.070 -2.090
H22 -2.770 0.090 -0.558
O23 1.432 0.889 -2.957
H24 -2.310 1.283 -2.699

SMILES: CC#C/C=C/[C@H](C=O)N(C)C